Computed isomers of C13H23F2NO (isolated molecules, 298.15 K, ±0.3 kcal/mol)

| isomer | relative enthalpy (kcal/mol) |
| --- | --- |
| CCO[C@@]1(NC)CC[C@H]2C[C@@H](CF)C[C@@H](F)[C@H]21 | 3.2 |
| CCO[C@@]1(NC)CC[C@@H]2C[C@H](CF)C[C@H](F)[C@@H]21 | 2.3 |
| CCO[C@@]1(NC)CC[C@@H]2C[C@H](CF)C[C@@H](F)[C@H]21 | 0.8 |
| CCO[C@@]1(NC)CC[C@@H]2C[C@@H](CF)C[C@H](F)[C@@H]21 | 0.0 |